## Bond dissociation enthalpy by substituent (calculated, gas phase, 298.15 K, ±0.6 kcal/mol)

substituent  molecule                             product                                      bond dissociation enthalpy (kcal/mol)
isopropyl    CC(=O)c1cccc(C(=O)OCC(C)C)c1         CC(=O)c1c[c]cc(C(=O)OCC(C)C)c1 + [H]         112.9
cyclopropyl  CC(=O)c1cccc(C(=O)OCC2CC2)c1         CC(=O)c1c[c]cc(C(=O)OCC2CC2)c1 + [H]         113.0
vinyl        C=CCOC(=O)c1cccc(C(C)=O)c1           C=CCOC(=O)c1c[c]cc(C(C)=O)c1 + [H]           113.0
acetamido    CC(=O)NCOC(=O)c1cccc(C(C)=O)c1       CC(=O)NCOC(=O)c1c[c]cc(C(C)=O)c1 + [H]       113.0
ethynyl      C#CCOC(=O)c1cccc(C(C)=O)c1           C#CCOC(=O)c1c[c]cc(C(C)=O)c1 + [H]           113.1
carboxy      CC(=O)c1cccc(C(=O)OCC(=O)O)c1        CC(=O)c1c[c]cc(C(=O)OCC(=O)O)c1 + [H]        113.1
nitro        CC(=O)c1cccc(C(=O)OC[N+](=O)[O-])c1  CC(=O)c1c[c]cc(C(=O)OC[N+](=O)[O-])c1 + [H]  113.3
cyano        CC(=O)c1cccc(C(=O)OCC#N)c1           CC(=O)c1c[c]cc(C(=O)OCC#N)c1 + [H]           113.3